# Enthalpies of isomers, calculated (isolated molecules, 298.15 K)

## C6H10O3S2 (±0.5 kcal/mol)

isomer: ΔH relative to the lowest isomer listed (kcal/mol)
- CC(=O)CCSSCC(=O)O: 0.0
- CC(=O)CSSCOC(C)=O: 8.5
- COC(=O)CSSCC(C)=O: 10.4
- O=C(O)CCSSC[C@H]1CO1: 27.5
- CC(=O)OCSSC[C@H]1CO1: 37.5

## C8H14O (±0.19 kcal/mol)

- O[C@H]1CCC[C@@H]2CC[C@@H]21: 0.0
- O[C@H]1CCC[C@H]2CC[C@H]21: 0.2
- O[C@H]1CCC[C@H]2CC[C@@H]21: 4.4
- O[C@H]1CCC[C@@H]2CC[C@H]21: 5.0

## C8H15N (±0.19 kcal/mol)

- C/C(=C/N(C)C)C1CC1: 0.0
- C/C(=C\N(C)C)C1CC1: 0.2

## C9H15NO2 (±0.2 kcal/mol)

- CC(=O)N[C@H]1C[C@H](C2CC2)CO1: 0.0
- CC(=O)N[C@H]1C[C@@H](C2CC2)CO1: 0.8

## C10H17O2P (±0.2 kcal/mol)

- C=C[C@H](CC(C)=O)O/C=C/P(C)C: 0.0
- C=C[C@H](CC(C)=O)O/C=C\P(C)C: 1.1

## C7H7NO4 (±0.2 kcal/mol)

- O=[N+]([O-])C/C(O)=C/c1ccco1: 0.0
- O=[N+]([O-])C/C(O)=C\c1ccco1: 2.7